Calculated tautomeric equilibria (isolated molecules, 298.15 K, machine-learned potential, ±1.9 kJ/mol)

tautomer A                     tautomer B                     ΔH (A to B) (kJ/mol)  ΔG (A to B) (kJ/mol)  B at equilibrium (%)
N=C(O)N1CC(F)CC1=O             NC(=O)N1CC(F)CC1=O             -77                   -78                   >99
N=C(O)N1CC(F)C=C1O             NC(=O)N1CC(F)CC1=O             -154                  -155                  >99
NC(=O)N1CC(F)C=C1O             NC(=O)N1CC(F)CC1=O             -86                   -88                   >99
NC(=O)N1CC(N)C=C1O             NC(=O)N1CC(N)CC1=O             -96                   -95                   >99
N=C(O)N1CC(N)C=C1O             NC(=O)N1CC(N)CC1=O             -169                  -168                  >99
N=C(O)N1CC(N)CC1=O             NC(=O)N1CC(N)CC1=O             -63                   -66                   >99
N=C(O)N1CC(O)C=C1O             NC(=O)N1CC(O)CC1=O             -157                  -157                  >99
NC(=O)N1CC(O)C=C1O             NC(=O)N1CC(O)CC1=O             -87                   -88                   >99
N=C(O)N1CC(O)CC1=O             NC(=O)N1CC(O)CC1=O             -63                   -65                   >99
NC(=O)N1CC(=[N+]([O-])O)C=C1O  NC(=O)N1CC([N+](=O)[O-])CC1=O  -106                  -105                  >99
N=C(O)N1CC([N+](=O)[O-])CC1=O  NC(=O)N1CC([N+](=O)[O-])CC1=O  -61                   -63                   >99
N=C(O)N1CC(=[N+]([O-])O)CC1=O  NC(=O)N1CC([N+](=O)[O-])CC1=O  -120                  -119                  >99
NC(=O)N1CC(=[N+]([O-])O)CC1=O  NC(=O)N1CC([N+](=O)[O-])CC1=O  -43                   -42                   >99